## Electron affinities of radicals (computed, isolated molecules, 298.15 K, machine-learned potential, ±0.5 kcal/mol)

radical	anion	electron affinity (kcal/mol)
O=C(O)[CH]NC(=O)CF	O=C(O)[CH-]NC(=O)CF	44.2
O=C(O)CNC(=O)[CH]F	O=C(O)CNC(=O)[CH-]F	57.4
O=C(O)C[N]C(=O)CF	O=C(O)C[N-]C(=O)CF	89.8
[O]C(=O)CNC(=O)CF	O=C([O-])CNC(=O)CF	94.8